## Calculated isomers (isolated molecules, 298.15 K)

### C13H17FN2O3S2 (±1.3 kJ/mol)

isomer: relative enthalpy (kJ/mol)
C#C[C@H]1CSC[C@](O)(OCc2nnc(CCO)s2)[C@H](F)C1: 0
C#C[C@H]1CSC[C@@](O)(OCc2nnc(CCO)s2)[C@H](F)C1: 1
C#C[C@H]1CSC[C@@](O)(OCc2nnc(CCO)s2)[C@@H](F)C1: 8
C#C[C@H]1CSC[C@](O)(OCc2nnc(CCO)s2)[C@@H](F)C1: 11

### C19H26N2OS (±4 kJ/mol)

O=C(N[C@H]1CC[C@H]2SCC[C@@H]2C1)c1nccc2c1CCCCC2: 0
O=C(N[C@H]1CC[C@H]2CCCC[C@@H]2N1)[C@@H]1CSCc2ccccc21: 5
O=C(N[C@H]1CCCCc2ccccc2C1)[C@H]1C[C@H]2NCS[C@H]2C1: 44
C=C[C@H]1CC[C@@H]2CSC[C@H](N(CNC(C)=O)c3ccccc3)[C@H]21: 124
CC(C)[C@H]1CC[C@@H](Sc2ccc3nccc(N(C)C)c3c2)OC1: 146

### C5H6BrF2NO2 (±0.9 kJ/mol)

CNC(=O)[C@]1(F)[C@@H](Br)O[C@H]1F: 0
CNC(=O)[C@]1(F)[C@@H](F)O[C@@H]1Br: 4
CNC(=O)[C@]1(F)[C@H](F)O[C@H]1Br: 4
CNC(=O)[C@@]1(F)[C@@H](Br)O[C@H]1F: 16

### C12H15NO3 (±1.1 kJ/mol)

O=[N+]([O-])c1ccc([C@H]2CC[C@@H]2CCO)cc1: 0
O=[N+]([O-])c1ccc([C@H]2CC[C@H]2CCO)cc1: 8

### C14H23FN4O4S (±1.4 kJ/mol)

CN[C@H]1CO[C@H]([C@](C)(CF)N(C)COC)[C@H]1OC(=O)c1cnns1: 0
CN[C@H]1CO[C@H]([C@@](C)(CF)N(C)COC)[C@H]1OC(=O)c1cnns1: 3
CN[C@H]1CO[C@H]([C@](C)(CF)N(C)COC)[C@@H]1OC(=O)c1cnns1: 10
CN[C@H]1CO[C@@H]([C@](C)(CF)N(C)COC)[C@H]1OC(=O)c1cnns1: 11

### C15H15Cl (±1.1 kJ/mol)

C=CC/C=C/C=C/C=C/c1ccc(Cl)cc1: 0
C=CC/C=C/C=C\C=C\c1ccc(Cl)cc1: 6
C=CC/C=C/C=C/C=C\c1ccc(Cl)cc1: 10
C=CC/C=C/C=C\C=C/c1ccc(Cl)cc1: 16

### C5H12N2O2 (±1.7 kJ/mol)

ON[C@H]1CC[C@H](O)NC1: 0
NC[C@H]1CN(O)CCO1: 41
CON1CCO[C@H](N)C1: 57

### C7H9NO2S (±2 kJ/mol)

COC(=O)c1ccc(SC)[nH]1: 0
CC(=O)Nc1ccc(CO)s1: 9
CSc1ccc(OC(C)=O)[nH]1: 19
NCC(=O)OCc1cccs1: 22
Cc1ncccc1S(C)(=O)=O: 49
C#CCCC(=O)SCC(N)=O: 102
CC#CCOC(=S)CC(N)=O: 162
C[S@](=O)CC(=O)/C=C/CC#N: 166
C[S@](=O)[C@H]1N[C@@H]1c1ccco1: 249
O=N[C@H](CO)Cc1cccs1: 263
CC(C)c1ccc([N+](=O)[O-])s1: 279
CC#C/C=N\OC(=O)CSC: 322